Calculated positions (Å), relaxed molecules. Atoms in the order of the SMILES, hydrogens last

atom  x (Å)   y (Å)   z (Å)
N1    2.157   -2.466  1.419
C2    0.897   -2.105  0.777
C3    0.308   -0.873  1.430
S4    1.357   0.606   1.282
S5    1.508   0.938   -0.716
C6    0.061   1.968   -1.113
C7    -1.184  1.183   -1.387
C8    -2.506  1.737   -1.097
O9    -1.925  0.743   -0.248
H10   2.564   -3.274  0.969
H11   2.817   -1.706  1.314
H12   0.193   -2.926  0.915
H13   0.983   -1.924  -0.300
H14   -0.678  -0.637  1.038
H15   0.240   -1.019  2.510
H16   -0.095  2.672   -0.298
H17   0.350   2.518   -2.010
H18   -1.104  0.434   -2.168
H19   -2.578  2.722   -0.653
H20   -3.363  1.405   -1.667

Bonds of each atom but hydrogen, with their lengths:
N1: C2 1.459, H10 1.010, H11 1.012
C2: N1 1.459, C3 1.514, H12 1.090, H13 1.095
C3: C2 1.514, S4 1.819, H14 1.087, H15 1.092
S4: C3 1.819, S5 2.031
S5: S4 2.031, C6 1.820
C6: S5 1.820, C7 1.497, H16 1.088, H17 1.091
C7: C6 1.497, C8 1.462, O9 1.428, H18 1.085
C8: C7 1.462, O9 1.431, H19 1.083, H20 1.081
O9: C7 1.428, C8 1.431

SMILES: NCCSSC[C@@H]1CO1


atom  x (Å)   y (Å)   z (Å)
C1    0.362   1.375   -2.226
C2    0.369   0.873   -0.810
C3    1.046   1.522   0.149
C4    1.071   1.150   1.574
C5    1.672   2.037   2.570
O6    2.375   0.876   2.131
C7    -0.375  -0.384  -0.554
C8    -1.688  -0.545  -1.003
C9    -2.384  -1.726  -0.783
C10   -1.753  -2.768  -0.116
Cl11  -2.610  -4.248  0.153
C12   -0.446  -2.643  0.330
C13   0.236   -1.454  0.106
H14   0.767   0.620   -2.900
H15   -0.653  1.590   -2.562
H16   0.950   2.285   -2.320
H17   1.625   2.398   -0.123
H18   0.306   0.463   1.912
H19   1.323   2.002   3.594
H20   2.099   2.979   2.246
H21   -2.184  0.265   -1.520
H22   -3.403  -1.843  -1.122
H23   0.033   -3.468  0.838
H24   1.260   -1.356  0.438

Bonds of each atom but hydrogen, with their lengths:
C1: C2 1.502, H14 1.090, H15 1.091, H16 1.088
C2: C1 1.502, C3 1.341, C7 1.483
C3: C2 1.341, C4 1.473, H17 1.085
C4: C3 1.473, C5 1.463, O6 1.444, H18 1.082
C5: C4 1.463, O6 1.426, H19 1.082, H20 1.084
O6: C4 1.444, C5 1.426
C7: C2 1.483, C8 1.397, C13 1.398
C8: C7 1.397, C9 1.388, H21 1.081
C9: C8 1.388, C10 1.389, H22 1.080
C10: C9 1.389, Cl11 1.731, C12 1.387
Cl11: C10 1.731
C12: C10 1.387, C13 1.389, H23 1.081
C13: C7 1.398, C12 1.389, H24 1.081

Double bond: C2=C3
Aromatic bonds: C7:C8, C7:C13, C8:C9, C9:C10, C10:C12, C12:C13

C2=C3 Z: C7 and C4 on the same side

SMILES: C/C(=C/[C@@H]1CO1)c1ccc(Cl)cc1


atom  x (Å)   y (Å)   z (Å)
C1    -2.280  -0.377  -0.926
C2    -2.154  0.605   -0.031
C3    -1.090  0.725   1.026
C4    -1.732  0.418   2.383
O5    -2.168  -0.924  2.488
C6    0.135   -0.155  0.797
C7    0.971   0.238   -0.425
C8    1.545   1.613   -0.258
C9    1.276   2.651   -1.048
C10   2.109   -0.760  -0.671
C11   1.654   -2.189  -0.916
O12   0.668   -2.289  -1.936
H13   -1.552  -1.171  -1.028
H14   -3.118  -0.389  -1.609
H15   -2.917  1.377   -0.001
H16   -0.773  1.772   1.064
H17   -0.998  0.557   3.177
H18   -2.562  1.110   2.561
H19   -2.720  -1.106  1.722
H20   0.769   -0.102  1.689
H21   -0.187  -1.192  0.716
H22   0.326   0.243   -1.304
H23   2.229   1.745   0.577
H24   1.727   3.619   -0.881
H25   0.594   2.555   -1.883
H26   2.692   -0.417  -1.530
H27   2.792   -0.761  0.186
H28   1.190   -2.610  -0.027
H29   2.520   -2.813  -1.157
H30   1.054   -1.976  -2.757

Bonds of each atom but hydrogen, with their lengths:
C1: C2 1.335, H13 1.082, H14 1.081
C2: C1 1.335, C3 1.505, H15 1.086
C3: C2 1.505, C4 1.532, C6 1.526, H16 1.095
C4: C3 1.532, O5 1.415, H17 1.090, H18 1.095
O5: C4 1.415, H19 0.962
C6: C3 1.526, C7 1.532, H20 1.096, H21 1.089
C7: C6 1.532, C8 1.499, C10 1.533, H22 1.090
C8: C7 1.499, C9 1.332, H23 1.087
C9: C8 1.332, H24 1.081, H25 1.082
C10: C7 1.533, C11 1.520, H26 1.093, H27 1.096
C11: C10 1.520, O12 1.422, H28 1.088, H29 1.094
O12: C11 1.422, H30 0.960

Double bonds: C1=C2, C8=C9

C3 [C@@H]: H16, C4, C6 clockwise seen from C2
C7 [C@@H]: H22, C8, C10 clockwise seen from C6

SMILES: C=C[C@@H](CO)C[C@@H](C=C)CCO


atom  x (Å)   y (Å)   z (Å)
S1    -1.207  -3.082  0.075
C2    -0.535  -1.637  0.957
C3    -1.200  -0.372  0.529
C4    -0.614  0.663   -0.079
C5    0.809   0.774   -0.439
C6    1.455   2.089   -0.508
O7    1.068   1.413   -1.701
H8    -0.929  -2.637  -1.155
H9    -0.746  -1.845  2.006
H10   0.543   -1.608  0.837
H11   -2.266  -0.324  0.715
H12   -1.218  1.517   -0.363
H13   1.447   -0.082  -0.256
H14   0.871   2.969   -0.271
H15   2.522   2.164   -0.347

Bonds of each atom but hydrogen, with their lengths:
S1: C2 1.821, H8 1.337
C2: S1 1.821, C3 1.492, H9 1.090, H10 1.085
C3: C2 1.492, C4 1.336, H11 1.083
C4: C3 1.336, C5 1.472, H12 1.084
C5: C4 1.472, C6 1.467, O7 1.438, H13 1.083
C6: C5 1.467, O7 1.425, H14 1.082, H15 1.082
O7: C5 1.438, C6 1.425

Double bond: C3=C4

C3=C4 Z: C2 and C5 on the same side

SMILES: SC/C=C\[C@@H]1CO1